Bond lengths and angles of C=C[C@H]1O[C@]2(O[C@@]3(OC)CC[C@H](Cl)NC3)CC[C@]2(P(C)C)CS1, computed (isolated molecules, atoms numbered as in the SMILES, hydrogens last)

| bond | length (Å) |
| --- | --- |
| C1=C2 | 1.331 |
| C2-C3 | 1.489 |
| C3-O4 | 1.406 |
| O4-C5 | 1.425 |
| C5-O6 | 1.380 |
| O6-C7 | 1.441 |
| C7-O8 | 1.395 |
| O8-C9 | 1.420 |
| C7-C10 | 1.528 |
| C10-C11 | 1.528 |
| C11-C12 | 1.512 |
| C12-Cl13 | 1.787 |
| C12-N14 | 1.442 |
| N14-C15 | 1.457 |
| C5-C16 | 1.547 |
| C16-C17 | 1.547 |
| C17-C18 | 1.553 |
| C18-P19 | 1.871 |
| P19-C20 | 1.838 |
| P19-C21 | 1.842 |
| C18-C22 | 1.524 |
| C22-S23 | 1.818 |
| S23-C3 | 1.839 |
| C18-C5 | 1.556 |
| C15-C7 | 1.526 |
| C1-H24 | 1.082 |
| C1-H25 | 1.080 |
| C2-H26 | 1.083 |
| C3-H27 | 1.092 |
| C9-H28 | 1.090 |
| C9-H29 | 1.086 |
| C9-H30 | 1.088 |
| C10-H31 | 1.091 |
| C10-H32 | 1.086 |
| C11-H33 | 1.089 |
| C11-H34 | 1.090 |
| C12-H35 | 1.097 |
| N14-H36 | 1.011 |
| C15-H37 | 1.089 |
| C15-H38 | 1.098 |
| C16-H39 | 1.086 |
| C16-H40 | 1.088 |
| C17-H41 | 1.088 |
| C17-H42 | 1.089 |
| C20-H43 | 1.090 |
| C20-H44 | 1.091 |
| C20-H45 | 1.087 |
| C21-H46 | 1.090 |
| C21-H47 | 1.089 |
| C21-H48 | 1.091 |
| C22-H49 | 1.090 |
| C22-H50 | 1.089 |

| angle | value (degrees) |
| --- | --- |
| C1-C2-C3 | 122.8 |
| C2-C3-O4 | 108.0 |
| C2-C3-S23 | 108.5 |
| O4-C3-S23 | 111.4 |
| C3-O4-C5 | 116.7 |
| O4-C5-O6 | 106.4 |
| O4-C5-C16 | 115.7 |
| O4-C5-C18 | 113.3 |
| O6-C5-C16 | 119.1 |
| O6-C5-C18 | 112.3 |
| C16-C5-C18 | 89.6 |
| C5-O6-C7 | 120.9 |
| O6-C7-O8 | 111.5 |
| O6-C7-C10 | 110.0 |